Conformers, calculated (gas phase, atoms numbered as in the SMILES, hydrogens last, ±0.4 kJ/mol)

**C=C[C@@H](F)[C@@](C)(CNN)c1ncncc1S[C@@H](O)Cc1nnn[nH]1**

| conformer | shape | ΔE (kJ/mol) |
| --- | --- | --- |
| 1 | C1-C2-C3-F4 126°; C2-C3-C5-C6 -46°; C3-C5-C7-N8 66°; C5-C7-N8-N9 -91°; C7-N8-N9-H35 171° | 0.0 |
| 2 | C1-C2-C3-F4 123°; C2-C3-C5-C6 -62°; C3-C5-C7-N8 67°; C5-C7-N8-N9 94°; C7-N8-N9-H35 37° | 2.9 |
| 3 | C1-C2-C3-F4 127°; C2-C3-C5-C6 85°; C3-C5-C7-N8 72°; C5-C7-N8-N9 -177°; C7-N8-N9-H35 39°; hydrogen bond N24-H···O18 2.19 Å | 11.2 |
| 4 | C1-C2-C3-F4 91°; C2-C3-C5-C6 52°; C3-C5-C7-N8 76°; C5-C7-N8-N9 96°; C7-N8-N9-H35 105°; hydrogen bond N9-H···N11 2.26 Å; hydrogen bond O18-H···N21 1.87 Å | 22.5 |
| 5 | C1-C2-C3-F4 133°; C2-C3-C5-C6 -169°; C3-C5-C7-N8 94°; C5-C7-N8-N9 -180°; C7-N8-N9-H35 -157° | 25.6 |

**C=C[C@@H](F)[C@@](C)(CNN)c1ncncc1S[C@H](O)Cc1nnn[nH]1**

| conformer | shape | ΔE (kJ/mol) |
| --- | --- | --- |
| 1 | C1-C2-C3-F4 131°; C2-C3-C5-C6 -57°; C3-C5-C7-N8 166°; C5-C7-N8-N9 146°; C7-N8-N9-H35 70°; hydrogen bond O18-H···N21 2.06 Å | 0.0 |
| 2 | C1-C2-C3-F4 -144°; C2-C3-C5-C6 -175°; C3-C5-C7-N8 -153°; C5-C7-N8-N9 -175°; C7-N8-N9-H35 177°; hydrogen bond N24-H···O18 2.19 Å | 14.3 |
| 3 | C1-C2-C3-F4 0°; C2-C3-C5-C6 -59°; C3-C5-C7-N8 146°; C5-C7-N8-N9 66°; C7-N8-N9-H35 166° | 23.2 |
| 4 | C1-C2-C3-F4 -8°; C2-C3-C5-C6 -58°; C3-C5-C7-N8 174°; C5-C7-N8-N9 175°; C7-N8-N9-H35 -83°; hydrogen bond O18-H···N21 2.08 Å | 28.5 |
| 5 | C1-C2-C3-F4 -6°; C2-C3-C5-C6 -57°; C3-C5-C7-N8 173°; C5-C7-N8-N9 167°; C7-N8-N9-H35 86° | 29.1 |